**Vibrations of C[S@](=O)/C=C/[C@H](O)CCl, C5H9ClO2S (computed, isolated molecules, harmonic)**

Frequencies (harmonic, cm-1): 45, 71, 91, 124, 170, 213, 230, 253, 286, 347, 390, 413, 465, 508, 607, 695, 756, 781, 830, 873, 952, 973, 978, 997, 1056, 1118, 1150, 1178, 1223, 1264, 1285, 1311, 1331, 1378, 1428, 1454, 1472, 1476, 1686, 3003, 3044, 3094, 3152, 3159, 3161, 3166, 3200, 3804
Zero-point energy: 362.7 kJ/mol
Entropy at 298.15 K (vibrations below 60 cm^-1 counted as 60): 434.0 J/(mol K)
Rotational constants (GHz): 3.580, 0.408, 0.380